# Conformers, computed (gas phase, atoms numbered as in the SMILES, hydrogens last, ±0.1 kcal/mol)

## C#CCOCSC

conformer	shape	energy above the lowest (kcal/mol)
1	C2-C3-O4-C5 65°; C3-O4-C5-S6 69°; O4-C5-S6-C7 66°	0.00
2	C2-C3-O4-C5 179°; C3-O4-C5-S6 -70°; O4-C5-S6-C7 -64°	1.23
3	C2-C3-O4-C5 -66°; C3-O4-C5-S6 179°; O4-C5-S6-C7 -68°	2.44
4	C2-C3-O4-C5 -65°; C3-O4-C5-S6 -176°; O4-C5-S6-C7 68°	2.50
5	C2-C3-O4-C5 175°; C3-O4-C5-S6 64°; O4-C5-S6-C7 -100°	3.49

15
C#CCOCSC conformer 1, 0.00 kcal/mol
C -2.138 1.735 2.063
C -1.407 1.604 1.114
C -0.520 1.426 -0.041
O 0.656 0.705 0.277
C 0.414 -0.631 0.650
S -0.162 -1.692 -0.691
C 1.324 -1.654 -1.709
H -2.779 1.860 2.900
H -1.066 0.923 -0.843
H -0.185 2.395 -0.403
H -0.342 -0.696 1.435
H 1.363 -1.009 1.023
H 2.156 -2.123 -1.188
H 1.109 -2.213 -2.616
H 1.577 -0.630 -1.969

15
C#CCOCSC conformer 2, 1.23 kcal/mol
C 0.931 -2.623 -2.208
C 0.995 -1.586 -1.600
C 1.112 -0.337 -0.858
O -0.156 0.296 -0.808
C -0.126 1.494 -0.077
S 0.098 1.289 1.703
C -1.434 0.407 2.051
H 0.868 -3.536 -2.744
H 1.472 -0.537 0.155
H 1.836 0.321 -1.351
H -1.080 1.981 -0.263
H 0.688 2.146 -0.409
H -1.483 -0.507 1.466
H -1.428 0.159 3.109
H -2.294 1.036 1.834

15
C#CCOCSC conformer 3, 2.44 kcal/mol
C 1.081 -2.203 -1.547
C 1.096 -0.999 -1.509
C 1.096 0.469 -1.463
O 0.500 0.991 -0.293
C -0.886 0.713 -0.231
S -1.581 1.366 1.274
C -0.769 0.262 2.443
H 1.077 -3.264 -1.581
H 2.119 0.836 -1.467
H 0.591 0.856 -2.355
H -1.057 -0.366 -0.279
H -1.415 1.195 -1.059
H 0.306 0.413 2.422
H -1.151 0.506 3.431
H -1.007 -0.775 2.215

15
C#CCOCSC conformer 4, 2.50 kcal/mol
C -2.852 -0.455 1.973
C -1.693 -0.655 1.709
C -0.285 -0.892 1.371
O 0.305 0.182 0.666
C -0.278 0.360 -0.612
S 0.569 1.646 -1.506
C 2.149 0.819 -1.753
H -3.870 -0.276 2.215
H 0.297 -1.008 2.282
H -0.206 -1.819 0.792
H -1.322 0.670 -0.527
H -0.230 -0.580 -1.174
H 2.790 1.512 -2.292
H 2.021 -0.083 -2.348
H 2.603 0.579 -0.796

## C#CCOC[N+](=O)[O-]

conformer	shape	energy above the lowest (kcal/mol)
1	C2-C3-O4-C5 60°; C3-O4-C5-N6 79°; O4-C5-N6-O7 -6°	0.00
2	C2-C3-O4-C5 167°; C3-O4-C5-N6 77°; O4-C5-N6-O7 177°	1.83
3	C2-C3-O4-C5 50°; C3-O4-C5-N6 -93°; O4-C5-N6-O7 170°	2.30
4	C2-C3-O4-C5 -180°; C3-O4-C5-N6 178°; O4-C5-N6-O7 -90°	7.66

13
C#CCOC[N+](=O)[O-] conformer 1, 0.00 kcal/mol
C -2.475 0.875 -0.750
C -1.748 0.018 -0.316
C -0.841 -1.000 0.216
O 0.398 -1.047 -0.493
C 1.119 0.113 -0.478
N 1.880 0.321 0.827
O 1.699 -0.458 1.744
O 2.618 1.290 0.837
H -3.126 1.622 -1.133
H -1.272 -1.989 0.096
H -0.658 -0.828 1.276
H 0.517 1.015 -0.588
H 1.890 0.067 -1.239

13
C#CCOC[N+](=O)[O-] conformer 2, 1.83 kcal/mol
C -1.042 -1.151 2.967
C -0.611 -0.557 2.013
C -0.081 0.183 0.877
O -0.441 -0.502 -0.325
C -0.252 0.231 -1.458
N 1.209 0.306 -1.894
O 1.400 0.915 -2.932
O 2.056 -0.221 -1.199
H -1.425 -1.680 3.803
H 1.004 0.257 0.947
H -0.504 1.191 0.860
H -0.554 1.277 -1.373
H -0.759 -0.250 -2.287

13
C#CCOC[N+](=O)[O-] conformer 3, 2.30 kcal/mol
C 1.003 -0.581 -2.000
C 0.016 -0.730 -1.326
C -1.186 -0.851 -0.504
O -0.998 -0.470 0.859
C -0.396 0.744 1.040
N 1.118 0.628 1.191
O 1.710 1.696 1.162
O 1.608 -0.465 1.365
H 1.883 -0.466 -2.584
H -1.521 -1.883 -0.467
H -1.983 -0.243 -0.940
H -0.722 1.174 1.982
H -0.533 1.448 0.221

13
C#CCOC[N+](=O)[O-] conformer 4, 7.66 kcal/mol
C -2.160 -2.286 -1.116
C -1.654 -1.254 -0.762
C -1.076 0.013 -0.336
O 0.282 -0.194 0.026
C 0.860 0.996 0.448
N 2.258 0.641 0.842
O 2.437 0.312 2.003
O 3.107 0.692 -0.032
H -2.598 -3.202 -1.429
H -1.634 0.405 0.520
H -1.140 0.742 -1.149
H 0.378 1.402 1.338
H 0.938 1.732 -0.354